**Isomers (computed, isolated molecules, 298.15 K)**

C12H17O2P (±0.7 kcal/mol)

{"isomer": "COc1ccc([C@@H](C=O)CP(C)C)cc1", "enthalpy_above_the_lowest_of_these_kcal_per_mol": 23.9}
{"isomer": "COc1ccc(CC(=O)CP(C)C)cc1", "enthalpy_above_the_lowest_of_these_kcal_per_mol": 17.8}
{"isomer": "Cc1ccc(CC(=O)OCP(C)C)cc1", "enthalpy_above_the_lowest_of_these_kcal_per_mol": 0.1}
{"isomer": "CP(C)CC(=O)OCCc1ccccc1", "enthalpy_above_the_lowest_of_these_kcal_per_mol": 0.0}

C12H14 (±0.2 kcal/mol)

{"isomer": "C#CC[C@H]1C=C[C@@H](C2CC2)C=C1", "enthalpy_above_the_lowest_of_these_kcal_per_mol": 0.0}
{"isomer": "C#CC[C@H]1C=C[C@H](C2CC2)C=C1", "enthalpy_above_the_lowest_of_these_kcal_per_mol": 0.0}

C9H13NO3 (±0.2 kcal/mol)

{"isomer": "CC(=O)N[C@@H]1CCC(=O)[C@@H](C=O)C1", "enthalpy_above_the_lowest_of_these_kcal_per_mol": 2.1}
{"isomer": "CC(=O)N[C@@H]1CCC(=O)[C@H](C=O)C1", "enthalpy_above_the_lowest_of_these_kcal_per_mol": 0.0}

C4H6N6O3 (±0.2 kcal/mol)

{"isomer": "NC(=O)O/N=C/[C@@H](O)n1cnnn1", "enthalpy_above_the_lowest_of_these_kcal_per_mol": 0.3}
{"isomer": "NC(=O)O/N=C\\[C@@H](O)n1cnnn1", "enthalpy_above_the_lowest_of_these_kcal_per_mol": 0.0}